**Computed geometry and vibrations (gas phase, Å, at the energy minimum)**

**C#Cc1c(O)c(F)cc(F)c1C(=O)COCC, C12H10F2O3**

27
C12H10F2O3
C 3.761 0.007 -1.703
C 2.812 -0.437 -1.101
C 1.703 -1.114 -0.512
C 1.443 -2.401 -0.995
O 2.189 -2.994 -1.947
C 0.360 -3.103 -0.471
F 0.118 -4.332 -0.924
C -0.458 -2.564 0.499
C -0.186 -1.281 0.942
F -0.972 -0.783 1.910
C 0.874 -0.530 0.467
C 1.173 0.844 0.975
O 2.312 1.201 1.175
C 0.014 1.786 1.224
O -1.001 1.537 0.289
C -2.191 2.240 0.596
C -3.227 1.885 -0.440
H 4.598 0.450 -2.184
H 2.886 -2.376 -2.204
H -1.282 -3.131 0.903
H -0.344 1.624 2.249
H 0.401 2.807 1.151
H -2.528 1.958 1.600
H -1.993 3.318 0.599
H -2.881 2.163 -1.433
H -3.421 0.815 -0.428
H -4.159 2.411 -0.236

Frequencies (harmonic, cm-1): 29, 36, 62, 71, 106, 116, 130, 155, 169, 191, 242, 251, 268, 299, 306, 349, 382, 399, 406, 447, 453, 479, 483, 542, 577, 587, 604, 626, 670, 678, 704, 717, 770, 826, 868, 881, 916, 985, 1033, 1068, 1073, 1157, 1172, 1182, 1190, 1222, 1252, 1271, 1308, 1315, 1364, 1375, 1389, 1409, 1446, 1475, 1493, 1496, 1509, 1531, 1533, 1647, 1670, 1756, 2157, 2989, 2994, 3026, 3052, 3054, 3133, 3138, 3230, 3456, 3731
Zero-point energy: 514.9 kJ/mol
Entropy at 298.15 K (vibrations below 60 cm^-1 counted as 60): 543.2 J/(mol K)
Rotational constants (GHz): 0.628, 0.347, 0.270

**C#Cc1c(O)c(S)cc(S(N)(=O)=O)c1Sc1ccccc1, C14H11NO3S3**

32
C14H11NO3S3
C 3.173 -1.001 -0.407
C 2.249 -0.239 -0.573
C 1.196 0.657 -0.919
C 1.088 1.012 -2.271
O 1.940 0.514 -3.192
C 0.098 1.901 -2.696
S -0.075 2.383 -4.375
C -0.777 2.424 -1.751
C -0.681 2.065 -0.412
S -1.829 2.823 0.702
N -2.668 1.549 1.305
O -2.757 3.566 -0.088
O -1.076 3.446 1.740
C 0.299 1.175 0.030
S 0.445 0.709 1.730
C 0.190 -1.042 1.613
C -0.791 -1.588 0.786
C -0.983 -2.964 0.765
C -0.220 -3.794 1.581
C 0.745 -3.243 2.417
C 0.960 -1.869 2.427
H 3.972 -1.672 -0.208
H 2.563 -0.074 -2.744
H 0.944 1.649 -4.831
H -1.553 3.115 -2.049
H -3.661 1.723 1.240
H -2.353 1.283 2.227
H -1.398 -0.939 0.169
H -1.738 -3.386 0.117
H -0.378 -4.863 1.566
H 1.344 -3.883 3.049
H 1.731 -1.438 3.052

Frequencies (harmonic, cm-1): 28, 32, 38, 66, 75, 99, 120, 127, 142, 167, 172, 204, 213, 232, 250, 266, 276, 299, 333, 365, 398, 401, 407, 417, 435, 445, 459, 493, 496, 518, 548, 583, 596, 620, 622, 625, 652, 662, 682, 701, 710, 754, 765, 774, 853, 887, 904, 925, 925, 956, 969, 987, 1005, 1015, 1045, 1098, 1098, 1115, 1173, 1178, 1188, 1200, 1231, 1251, 1303, 1312, 1350, 1353, 1405, 1431, 1469, 1476, 1514, 1571, 1594, 1621, 1625, 1632, 2156, 2729, 3180, 3184, 3193, 3199, 3204, 3209, 3454, 3530, 3651, 3723
Zero-point energy: 582.2 kJ/mol
Entropy at 298.15 K (vibrations below 60 cm^-1 counted as 60): 614.2 J/(mol K)
Rotational constants (GHz): 0.317, 0.214, 0.152

**C#Cc1c(O[C@@H](C)OCC)ccc(NCc2cnsn2)c1O, C15H17N3O3S**

39
C15H17N3O3S
C -0.564 4.521 -0.851
C -0.288 3.364 -0.632
C 0.159 2.025 -0.440
C -0.614 1.064 0.238
O -1.801 1.517 0.743
C -2.940 0.659 0.742
C -3.230 0.072 -0.617
O -2.829 -0.384 1.659
C -2.711 0.062 3.006
C -2.681 -1.155 3.896
C -0.116 -0.217 0.400
C 1.136 -0.552 -0.124
C 1.916 0.376 -0.804
N 3.151 0.088 -1.383
C 3.851 -1.111 -0.986
C 3.308 -2.324 -1.689
C 2.647 -2.327 -2.947
N 2.283 -3.529 -3.357
S 2.754 -4.579 -2.207
N 3.428 -3.530 -1.160
C 1.410 1.675 -0.945
O 2.200 2.571 -1.593
H -0.849 5.530 -1.018
H -3.735 1.342 1.055
H -3.316 0.871 -1.349
H -4.167 -0.478 -0.573
H -2.440 -0.609 -0.921
H -3.562 0.708 3.246
H -1.799 0.653 3.117
H -2.602 -0.854 4.939
H -1.825 -1.782 3.653
H -3.587 -1.744 3.770
H -0.695 -0.956 0.929
H 1.497 -1.562 0.013
H 3.727 0.903 -1.503
H 4.899 -0.991 -1.260
H 3.814 -1.290 0.094
H 2.431 -1.452 -3.540
H 1.742 3.421 -1.602

Frequencies (harmonic, cm-1): 11, 21, 25, 32, 42, 55, 90, 102, 104, 124, 154, 188, 192, 220, 229, 232, 236, 251, 276, 306, 354, 381, 405, 431, 438, 459, 465, 473, 500, 525, 531, 534, 565, 598, 601, 630, 640, 676, 679, 711, 720, 734, 754, 777, 814, 821, 832, 847, 852, 889, 901, 927, 947, 974, 991, 1024, 1043, 1097, 1116, 1141, 1145, 1168, 1188, 1198, 1204, 1212, 1241, 1259, 1280, 1289, 1308, 1326, 1355, 1370, 1379, 1384, 1404, 1407, 1417, 1430, 1450, 1469, 1489, 1493, 1494, 1500, 1509, 1522, 1533, 1535, 1544, 1639, 1675, 2154, 3006, 3012, 3035, 3049, 3062, 3062, 3089, 3129, 3135, 3147, 3154, 3198, 3236, 3236, 3458, 3619, 3744
Zero-point energy: 801.7 kJ/mol
Entropy at 298.15 K (vibrations below 60 cm^-1 counted as 60): 645.9 J/(mol K)
Rotational constants (GHz): 0.334, 0.149, 0.116

**C#Cc1c(OC(F)(F)F)cc(CO)nc1NOC(F)F, C10H7F5N2O3**

27
C10H7F5N2O3
C 2.808 0.341 -2.602
C 1.940 0.404 -1.766
C 0.905 0.405 -0.791
C 0.475 1.573 -0.155
O 1.150 2.702 -0.543
C 0.795 3.916 -0.055
F -0.465 4.225 -0.346
F 0.934 3.989 1.265
F 1.589 4.802 -0.613
C -0.551 1.530 0.772
C -1.123 0.289 1.035
C -2.272 0.167 2.008
O -2.654 -1.163 2.222
N -0.729 -0.843 0.461
C 0.256 -0.783 -0.427
N 0.725 -1.987 -0.953
O -0.303 -2.934 -1.129
C -0.053 -3.996 -0.284
F 0.950 -4.754 -0.766
F -1.163 -4.731 -0.295
H 3.579 0.308 -3.332
H -0.911 2.410 1.279
H -1.979 0.617 2.960
H -3.113 0.749 1.616
H -2.187 -1.686 1.557
H 1.200 -1.879 -1.840
H 0.198 -3.672 0.723

Frequencies (harmonic, cm-1): 21, 31, 33, 46, 52, 71, 81, 102, 121, 148, 169, 197, 220, 239, 273, 319, 332, 380, 389, 397, 436, 469, 500, 518, 555, 576, 596, 611, 622, 627, 631, 645, 683, 687, 690, 746, 770, 795, 841, 845, 891, 1024, 1034, 1052, 1112, 1121, 1123, 1172, 1182, 1203, 1228, 1233, 1250, 1267, 1286, 1312, 1338, 1388, 1397, 1397, 1428, 1469, 1485, 1512, 1536, 1624, 1654, 2168, 3007, 3051, 3146, 3240, 3456, 3545, 3724
Zero-point energy: 457.7 kJ/mol
Entropy at 298.15 K (vibrations below 60 cm^-1 counted as 60): 593.3 J/(mol K)
Rotational constants (GHz): 0.579, 0.177, 0.140

**C#Cc1c(OC)cc2cccnc2c1CC, C14H13NO**

29
C14H13NO
C 3.194 2.126 0.555
C 2.132 1.567 0.423
C 0.882 0.893 0.264
C -0.247 1.651 -0.184
O 0.005 2.960 -0.402
C -1.078 3.751 -0.851
C -1.463 1.048 -0.363
C -1.601 -0.339 -0.108
C -2.829 -1.013 -0.286
C -2.900 -2.357 -0.033
C -1.736 -3.025 0.401
N -0.576 -2.434 0.582
C -0.492 -1.099 0.334
C 0.770 -0.459 0.528
C 1.956 -1.269 0.962
C 2.675 -1.880 -0.240
H 4.126 2.621 0.672
H -1.462 3.386 -1.805
H -0.682 4.753 -0.977
H -1.884 3.765 -0.115
H -2.325 1.602 -0.701
H -3.696 -0.459 -0.621
H -3.821 -2.906 -0.159
H -1.770 -4.088 0.607
H 1.614 -2.064 1.621
H 2.642 -0.629 1.515
H 3.032 -1.100 -0.912
H 3.532 -2.470 0.084
H 2.001 -2.532 -0.793

Frequencies (harmonic, cm-1): 57, 65, 87, 98, 132, 143, 196, 206, 222, 255, 285, 318, 335, 373, 398, 420, 433, 483, 500, 535, 563, 622, 629, 644, 652, 662, 691, 738, 780, 794, 817, 851, 876, 902, 959, 959, 994, 1028, 1054, 1085, 1111, 1125, 1152, 1169, 1183, 1220, 1227, 1263, 1281, 1306, 1357, 1365, 1399, 1408, 1412, 1465, 1481, 1488, 1501, 1505, 1506, 1510, 1516, 1530, 1608, 1644, 1655, 2161, 3023, 3038, 3073, 3093, 3111, 3120, 3134, 3163, 3163, 3177, 3207, 3210, 3462
Zero-point energy: 612.3 kJ/mol
Entropy at 298.15 K (vibrations below 60 cm^-1 counted as 60): 497.6 J/(mol K)
Rotational constants (GHz): 0.740, 0.489, 0.304

**C#Cc1c(OC)coc1Sc1nc2ccccc2cc1N(C)C, C18H16N2O2S**

39
C18H16N2O2S
C -3.019 -1.741 -2.178
C -1.941 -1.278 -2.462
C -0.685 -0.723 -2.799
C -0.394 0.182 -3.873
O -1.328 0.605 -4.743
C -0.828 1.491 -5.728
C 0.934 0.470 -3.795
O 1.492 -0.197 -2.742
C 0.504 -0.906 -2.147
S 0.886 -1.859 -0.754
C 0.586 -0.638 0.508
N 0.335 0.589 0.161
C 0.199 1.524 1.148
C -0.086 2.855 0.777
C -0.208 3.828 1.738
C -0.044 3.510 3.103
C 0.238 2.221 3.484
C 0.361 1.201 2.514
C 0.612 -0.154 2.849
C 0.698 -1.098 1.862
N 0.930 -2.476 2.072
C 1.616 -2.795 3.310
C -0.284 -3.281 1.934
H -3.968 -2.147 -1.931
H -0.054 1.003 -6.325
H -0.416 2.389 -5.264
H -1.667 1.755 -6.361
H 1.597 1.080 -4.377
H -0.203 3.073 -0.275
H -0.431 4.846 1.451
H -0.142 4.285 3.849
H 0.361 1.970 4.530
H 0.718 -0.430 3.890
H 2.517 -2.192 3.397
H 1.898 -3.846 3.287
H 0.992 -2.634 4.200
H -0.008 -4.334 1.895
H -0.804 -3.026 1.015
H -0.963 -3.123 2.782

Frequencies (harmonic, cm-1): 18, 23, 30, 69, 77, 92, 94, 116, 122, 136, 182, 189, 210, 219, 241, 255, 263, 297, 300, 330, 351, 368, 382, 388, 412, 454, 469, 480, 482, 495, 565, 569, 581, 602, 608, 620, 626, 663, 682, 698, 710, 721, 726, 735, 762, 793, 811, 872, 905, 911, 958, 965, 972, 998, 1036, 1063, 1077, 1084, 1122, 1133, 1148, 1155, 1180, 1186, 1186, 1191, 1213, 1224, 1228, 1238, 1273, 1307, 1317, 1352, 1384, 1411, 1426, 1442, 1446, 1472, 1476, 1489, 1492, 1501, 1504, 1508, 1516, 1528, 1532, 1570, 1606, 1637, 1647, 1661, 2177, 2964, 2975, 3018, 3084, 3085, 3090, 3136, 3144, 3165, 3173, 3187, 3188, 3200, 3210, 3298, 3464
Zero-point energy: 790.2 kJ/mol
Entropy at 298.15 K (vibrations below 60 cm^-1 counted as 60): 630.2 J/(mol K)
Rotational constants (GHz): 0.333, 0.176, 0.133